## Computed effects of one substituent (isolated molecules, 298.15 K, ±0.5 kcal/mol)

### Bond dissociation enthalpy

substituent	molecule	product	bond dissociation enthalpy (kcal/mol)
tert-butyl	CC(C)(C)c1cscc1S	CC(C)(C)c1[c]scc1S + [H]	116.2
carbamoyl	NC(=O)c1cscc1S	NC(=O)c1[c]scc1S + [H]	116.5
isopropyl	CC(C)c1cscc1S	CC(C)c1[c]scc1S + [H]	116.8
vinyl	C=Cc1cscc1S	C=Cc1[c]scc1S + [H]	117.3
cyclopropyl	Sc1cscc1C1CC1	Sc1cs[c]c1C1CC1 + [H]	117.4
amino	Nc1cscc1S	Nc1[c]scc1S + [H]	118.2
methylthio	CSc1cscc1S	CSc1[c]scc1S + [H]	118.2
cyano	N#Cc1cscc1S	N#Cc1[c]scc1S + [H]	119.3

### Deprotonation enthalpy

substituent	molecule	product	deprotonation enthalpy (kcal/mol)
acetamido	CC(=O)NCCC(C)C(=O)O	CC(=O)NCC[C-](C)C(=O)O	353.4
nitro	CC(CC[N+](=O)[O-])C(=O)O	C[C-](CC[N+](=O)[O-])C(=O)O	356.9
cyano	CC(CCC#N)C(=O)O	C[C-](CCC#N)C(=O)O	358.4
hydroxy	CC(CCO)C(=O)O	C[C-](CCO)C(=O)O	359.1
acetyl	CC(=O)CCC(C)C(=O)O	CC(=O)CC[C-](C)C(=O)O	361.3
phenyl	CC(CCc1ccccc1)C(=O)O	C[C-](CCc1ccccc1)C(=O)O	365.5
fluoro	CC(CCF)C(=O)O	C[C-](CCF)C(=O)O	366.2
dimethylamino	CC(CCN(C)C)C(=O)O	C[C-](CCN(C)C)C(=O)O	369.5